## Computed proton affinities (isolated molecules, 298.15 K, ±0.5 kcal/mol)

### CC(=O)c1cc(S)no1

ion formed: atom | proton affinity (kcal/mol)
- CC(=O)c1cc(S)[nH+]o1: N | 201.1
- CC(=O)c1cc([SH2+])no1: S | 172.8

### Cc1ncc(N)cn1

- Cc1ncc(N)c[nH+]1: N | 223.6
- Cc1ncc([NH3+])cn1: N | 199.9